Computed forces (±0.014 nN), one bond to hydrogen stretched or pressed. Atoms in the order of the SMILES, hydrogens last

molecule                        bond     relaxed length (pm)  length (pm)  force on H, away from its neighbour (nN)  energy above the relaxed shape (zJ)
NC(=O)CC(=O)/C=C/B(O)O          C8–H17   108.6                95.6         10.429                                    60
CCC(CO)CO                       O5–H16   96.3                 105.9        -5.541                                    30
O=C(O)CSSCCc1ccccc1             C13–H25  108.3                99.5         6.216                                     25
C=C[C@@H](N/C=C\CN)c1ccc(C)cc1  C2–H18   108.5                141.1        -7.469                                    164
N[C@@H](O)C(=O)NCCO             N6–H14   100.7                110.7        -5.299                                    29
CS(=O)(=O)CO                    C1–H7    108.8                95.8         10.270                                    58